## Conformers (computed, gas phase, atoms numbered as in the SMILES, hydrogens last, from a machine-learned potential, ±0.1 kcal/mol)

### CS(=O)(=O)CC(=O)Nc1cccc(C(N)=O)c1

conformer: shape | relative energy (kcal/mol)
- 1: C1-S2-C5-C6 56°; S2-C5-C6-O7 -132°; C5-C6-N8-C9 179°; C6-N8-C9-C10 -177°; C12-C13-C14-N15 165°; hydrogen bond N8-H···O4 2.01 Å | 0.00
- 2: C1-S2-C5-C6 55°; S2-C5-C6-O7 -126°; C5-C6-N8-C9 -179°; C6-N8-C9-C10 -9°; C12-C13-C14-N15 19°; hydrogen bond N8-H···O4 2.06 Å | 0.46
- 3: C1-S2-C5-C6 -56°; S2-C5-C6-O7 132°; C5-C6-N8-C9 178°; C6-N8-C9-C10 12°; C12-C13-C14-N15 159°; hydrogen bond N8-H···O3 2.00 Å | 0.82
- 4: C1-S2-C5-C6 180°; S2-C5-C6-O7 136°; C5-C6-N8-C9 179°; C6-N8-C9-C10 -168°; C12-C13-C14-N15 164°; hydrogen bond N8-H···O3 2.01 Å | 1.51

### C=CCN[C@@H]1C[C@@H](OC(F)(F)F)N[C@@H](CN)[C@@H](S(C)(=O)=O)C1

- 1: C1-C2-C3-N4 -6°; C2-C3-N4-C5 176°; C3-N4-C5-C6 -172°; C6-C7-O8-C9 -144°; C7-O8-C9-F10 -55°; hydrogen bond N16-H···O20 2.09 Å | 0.00
- 2: C1-C2-C3-N4 112°; C2-C3-N4-C5 59°; C3-N4-C5-C6 -171°; C6-C7-O8-C9 -144°; C7-O8-C9-F10 66°; hydrogen bond N13-H···N16 2.26 Å | 2.06
- 3: C1-C2-C3-N4 122°; C2-C3-N4-C5 177°; C3-N4-C5-C6 -172°; C6-C7-O8-C9 -143°; C7-O8-C9-F10 -55°; hydrogen bond N16-H···O20 2.09 Å | 2.64
- 4: C1-C2-C3-N4 8°; C2-C3-N4-C5 -179°; C3-N4-C5-C6 62°; C6-C7-O8-C9 -136°; C7-O8-C9-F10 69° | 3.45
- 5: C1-C2-C3-N4 7°; C2-C3-N4-C5 -174°; C3-N4-C5-C6 -156°; C6-C7-O8-C9 -141°; C7-O8-C9-F10 -53°; hydrogen bond N16-H···O20 2.18 Å | 5.15

### C=CCN[C@@H]1C[C@@H](OC(F)(F)F)N[C@@H](CN)[C@H](S(C)(=O)=O)C1

- 1: C1-C2-C3-N4 -7°; C2-C3-N4-C5 170°; C3-N4-C5-C6 -171°; C6-C7-O8-C9 -140°; C7-O8-C9-F10 -54°; hydrogen bond N13-H···N16 2.16 Å; hydrogen bond N16-H···O20 2.16 Å | 0.00
- 2: C1-C2-C3-N4 -113°; C2-C3-N4-C5 -96°; C3-N4-C5-C6 53°; C6-C7-O8-C9 -141°; C7-O8-C9-F10 67°; hydrogen bond N13-H···N16 2.17 Å; hydrogen bond N16-H···O20 2.15 Å | 0.83
- 3: C1-C2-C3-N4 123°; C2-C3-N4-C5 176°; C3-N4-C5-C6 -167°; C6-C7-O8-C9 -106°; C7-O8-C9-F10 58°; hydrogen bond N16-H···O20 2.28 Å | 1.45
- 4: C1-C2-C3-N4 -122°; C2-C3-N4-C5 -175°; C3-N4-C5-C6 -59°; C6-C7-O8-C9 -139°; C7-O8-C9-F10 -174°; hydrogen bond N13-H···N16 2.13 Å | 1.88
- 5: C1-C2-C3-N4 6°; C2-C3-N4-C5 110°; C3-N4-C5-C6 -70°; C6-C7-O8-C9 -148°; C7-O8-C9-F10 -58°; hydrogen bond N16-H···O20 2.26 Å | 2.23

### O=S(=O)(N[C@@H]1C[C@@H]2C[C@@H]2O1)[C@@H]1CCCN[C@@H]2CCCC[C@@H]12

- 1: O1-S2-N4-C5 177°; S2-N4-C5-C6 -162°; O1-S2-C11-C12 54°; N15 on C16 equatorial; C11 on C21 equatorial | 0.00
- 2: O1-S2-N4-C5 41°; S2-N4-C5-C6 -156°; O1-S2-C11-C12 -24°; N15 on C16 equatorial; C11 on C21 equatorial | 1.99
- 3: O1-S2-N4-C5 -171°; S2-N4-C5-C6 71°; O1-S2-C11-C12 78°; N15 on C16 equatorial; C11 on C21 equatorial | 3.51
- 4: O1-S2-N4-C5 20°; S2-N4-C5-C6 -86°; O1-S2-C11-C12 50°; N15 on C16 equatorial; C11 on C21 equatorial | 5.45